Electron affinities of radicals (calculated, gas phase, 298.15 K, ±1.9 kJ/mol)

| radical | anion | electron affinity (kJ/mol) |
| --- | --- | --- |
| NC(=O)[C]1CSCS1 | NC(=O)[C-]1CSCS1 | 186.7 |
| O=C[C]1CSCS1 | O=C[C-]1CSCS1 | 202.2 |
| [NH]C(=O)C1CSCS1 | [NH-]C(=O)C1CSCS1 | 310.7 |